Computed reaction thermochemistry (gas phase, 298.15 K, from a machine-learned potential, ±3 kJ/mol):

reaction: heat of reaction (kJ/mol) | ΔG (kJ/mol) | log10 K
C#CCC(=O)N(C)CC(N)=O + methane, C = ethylacetylene, C#CCC + CN(C=O)CC(N)=O: 19.9 | 11.3 | -2.0
C#CCC(=O)N(C)CC(N)=O + water, O = C#CCC(=O)N(C)CC(=O)O + ammonia, N: 14.6 | 16.3 | -2.9
C#CCC(=O)N(C)CC(N)=O + hydrogen, [H][H] = C=CCC(=O)N(C)CC(N)=O: -172.7 | -135.9 | 23.8
C#CCC(=O)N(C)CC(N)=O + methane, C = propyne, C#CC + CC(=O)N(C)CC(N)=O: -0.9 | -7.3 | 1.3